Calculated geometry and vibrations (isolated molecules, Å, at the energy minimum):

O=C(O)C[C@@H]1C(=O)OC[C@@H]1[SiH3], C6H10O4Si:

Frequencies (harmonic, cm-1): 45, 54, 75, 127, 147, 168, 204, 244, 256, 342, 437, 516, 522, 544, 623, 640, 651, 660, 680, 733, 786, 864, 896, 939, 946, 959, 965, 968, 1022, 1072, 1077, 1147, 1169, 1178, 1204, 1232, 1236, 1274, 1297, 1330, 1365, 1403, 1440, 1468, 1537, 1812, 1845, 2250, 2257, 2260, 3030, 3048, 3059, 3088, 3101, 3117, 3770
Zero-point energy: 4.282 eV
Entropy at 298.15 K (vibrations below 60 cm^-1 counted as 60): 445.5 J/(mol K)
Rotational constants (GHz): 1.344, 0.717, 0.573

21
C6H10O4Si
O 0.41 2.59 0.55
C 1.36 1.86 0.41
O 2.58 2.31 0.05
C 1.36 0.37 0.60
C -0.03 -0.16 0.89
C 0.00 -1.64 1.21
O 0.88 -2.25 1.75
O -1.14 -2.22 0.79
C -2.01 -1.23 0.21
C -1.09 -0.08 -0.22
Si -0.45 -0.31 -1.98
H 2.50 3.27 -0.04
H 2.02 0.13 1.43
H 1.80 -0.09 -0.28
H -0.42 0.34 1.78
H -2.54 -1.72 -0.61
H -2.73 -0.92 0.96
H -1.62 0.87 -0.18
H 0.42 0.82 -2.37
H -1.62 -0.37 -2.88
H 0.32 -1.57 -2.08

O=C(O)C[C@@H]1COC(=O)[C@@H]1B(O)O, C6H9BO6:

Frequencies (harmonic, cm-1): 35, 69, 86, 125, 138, 160, 165, 219, 278, 334, 375, 434, 469, 500, 545, 600, 619, 654, 664, 695, 706, 779, 795, 828, 893, 902, 921, 952, 1029, 1053, 1085, 1088, 1128, 1140, 1151, 1196, 1219, 1232, 1245, 1281, 1300, 1339, 1375, 1390, 1419, 1420, 1458, 1495, 1526, 1788, 1856, 3032, 3042, 3069, 3101, 3127, 3129, 3675, 3755, 3849
Zero-point energy: 4.583 eV
Entropy at 298.15 K (vibrations below 60 cm^-1 counted as 60): 455.4 J/(mol K)
Rotational constants (GHz): 1.227, 0.594, 0.482

22
C6H9BO6
O -2.15 -1.57 -0.11
C -1.15 -1.89 -0.71
O -1.20 -2.67 -1.80
C 0.25 -1.44 -0.38
C 0.43 0.03 -0.78
C 1.86 0.53 -0.57
O 1.75 1.95 -0.59
C 0.48 2.33 -0.26
O 0.15 3.47 -0.21
C -0.36 1.09 -0.00
B -0.45 0.81 1.57
O -1.34 -0.07 2.10
O 0.42 1.45 2.39
H -2.13 -2.88 -1.95
H 0.96 -2.06 -0.92
H 0.40 -1.56 0.69
H 0.20 0.13 -1.85
H 2.24 0.21 0.40
H 2.55 0.23 -1.35
H -1.36 1.25 -0.40
H -1.85 -0.55 1.42
H 0.29 1.22 3.31

O=C(O)C[C@@H]1COC(=O)[C@H]1C(F)(F)F, C7H7F3O4:

Frequencies (harmonic, cm-1): 39, 48, 64, 67, 124, 153, 168, 200, 246, 310, 344, 379, 420, 514, 524, 536, 573, 597, 628, 661, 691, 703, 740, 871, 892, 907, 942, 962, 1076, 1090, 1116, 1128, 1159, 1177, 1198, 1206, 1234, 1252, 1286, 1299, 1310, 1340, 1374, 1406, 1417, 1448, 1470, 1534, 1815, 1862, 3045, 3051, 3065, 3082, 3112, 3175, 3771
Zero-point energy: 4.017 eV
Entropy at 298.15 K (vibrations below 60 cm^-1 counted as 60): 475.2 J/(mol K)
Rotational constants (GHz): 1.087, 0.462, 0.361

21
C7H7F3O4
O 0.86 -2.73 0.77
C 1.47 -2.07 -0.03
O 2.59 -2.50 -0.64
C 1.10 -0.68 -0.48
C -0.14 -0.16 0.22
C -1.40 -0.96 -0.09
O -2.50 -0.04 0.04
C -2.07 1.24 -0.05
O -2.81 2.18 -0.02
C -0.55 1.24 -0.21
C 0.09 2.36 0.59
F -0.22 3.56 0.11
F -0.26 2.31 1.87
F 1.43 2.24 0.54
H 2.76 -3.39 -0.30
H 1.96 -0.03 -0.29
H 0.96 -0.70 -1.56
H 0.02 -0.17 1.30
H -1.39 -1.34 -1.12
H -1.57 -1.78 0.60
H -0.33 1.43 -1.26